## Bond strengths, computed (gas phase, 298.15 K, machine-learned potential, ±2 kJ/mol)

### CC(=O)OCC=CCC=O

bond: radicals formed, bond dissociation enthalpy (kJ/mol)
- C-H: CC(=O)OC[C]=CCC=O + [H], 458.3
- C-H: CC(=O)OCC=[C]CC=O + [H], 453.2
- C-C: [CH2]OC(C)=O + [CH]=CCC=O, 419.6
- C-O: C[C]=O + [O]CC=CCC=O, 418.8
- C-H: [CH2]C(=O)OCC=CCC=O + [H], 412.3
- C-C: [CH3] + O=[C]OCC=CCC=O, 394.0
- C-C: [CH]=CCOC(C)=O + [CH2]C=O, 393.5
- C-H: CC(=O)OCC=CC[C]=O + [H], 373.2
- C-H: CC(=O)O[CH]C=CCC=O + [H], 349.2
- C-H: CC(=O)OCC=C[CH]C=O + [H], 334.5
- C-O: CC([O])=O + [CH2]C=CCC=O, 308.7
- C-C: [CH2]C=CCOC(C)=O + [CH]=O, 286.4

### CC(=O)OCC=CCOS(=O)(=O)O

- O-H: CC(=O)OCC=CCOS([O])(=O)=O + [H], 476.2
- C-H: CC(=O)OC[C]=CCOS(=O)(=O)O + [H], 453.6
- C-H: CC(=O)OCC=[C]COS(=O)(=O)O + [H], 453.3
- C-C: [CH]=CCOC(C)=O + [CH2]OS(=O)(=O)O, 450.2
- C-C: [CH2]OC(C)=O + [CH]=CCOS(=O)(=O)O, 441.7
- C-O: C[C]=O + [O]CC=CCOS(=O)(=O)O, 436.3
- C-H: [CH2]C(=O)OCC=CCOS(=O)(=O)O + [H], 412.7
- O-S: CC(=O)OCC=CCO[S](=O)=O + [OH], 411.1
- C-C: [CH3] + O=[C]OCC=CCOS(=O)(=O)O, 408.1
- O-S: CC(=O)OCC=CC[O] + O=[S](=O)O, 375.1
- C-H: CC(=O)O[CH]C=CCOS(=O)(=O)O + [H], 362.7
- C-H: CC(=O)OCC=C[CH]OS(=O)(=O)O + [H], 350.7
- C-O: [CH2]C=CCOC(C)=O + [O]S(=O)(=O)O, 333.7
- C-O: CC([O])=O + [CH2]C=CCOS(=O)(=O)O, 324.7

### CC(=O)OCC=CCP(C)(C)=O

- C-H: CC(=O)OC[C]=CCP(C)(C)=O + [H], 459.2
- C-H: CC(=O)OCC=[C]CP(C)(C)=O + [H], 452.0
- C-C: [CH]=CCOC(C)=O + [CH2]P(C)(C)=O, 433.5
- C-H: [CH2]P(C)(=O)CC=CCOC(C)=O + [H], 432.2
- C-C: [CH2]OC(C)=O + [CH]=CCP(C)(C)=O, 425.2
- C-O: C[C]=O + CP(C)(=O)CC=CC[O], 423.1
- C-H: [CH2]C(=O)OCC=CCP(C)(C)=O + [H], 412.9
- C-C: [CH3] + CP(C)(=O)CC=CCO[C]=O, 392.8
- C-H: CC(=O)OCC=C[CH]P(C)(C)=O + [H], 363.4
- C-P: CC(=O)OCC=CC[P](C)=O + [CH3], 362.4
- C-H: CC(=O)O[CH]C=CCP(C)(C)=O + [H], 354.8
- C-O: CC([O])=O + [CH2]C=CCP(C)(C)=O, 312.0
- C-P: [CH2]C=CCOC(C)=O + C[P](C)=O, 303.5